**Tautomeric equilibria, calculated (isolated molecules, 298.15 K, machine-learned potential, ±2 kJ/mol)**

tautomer A: tautomer B, ΔH (A to B) (kJ/mol), ΔG (A to B) (kJ/mol)
CC[SiH2]OC=CO: CC[SiH2]OCC=O, -17.5, -18.4
N=C(O)C1CCC([N+](=O)[O-])CC1: NC(=O)C1CCC([N+](=O)[O-])CC1, -49.4, -52.4
NC(O)=C1CCC(=[N+]([O-])O)CC1: NC(=O)C1CCC([N+](=O)[O-])CC1, -150.3, -152.4
NC(O)=C1CCC([N+](=O)[O-])CC1: NC(=O)C1CCC([N+](=O)[O-])CC1, -99.7, -102.5
NC(=O)C1CCC(=[N+]([O-])O)CC1: NC(=O)C1CCC([N+](=O)[O-])CC1, -52.3, -51.9